Computed conformers (gas phase, atoms numbered as in the SMILES, hydrogens last, machine-learned potential, ±0.004 eV)

**C#CCOc1nc(/C=C/C=N/O)ns1**

conformer: shape | energy above the lowest (eV)
- 1: C2-C3-O4-C5 -76°; C3-O4-C5-N6 -6°; N6-C7-C8-C9 1°; C8-C9-C10-N11 180°; C10-N11-O12-H21 180° | 0.000
- 2: C2-C3-O4-C5 -180°; C3-O4-C5-N6 0°; N6-C7-C8-C9 0°; C8-C9-C10-N11 180°; C10-N11-O12-H21 180° | 0.000
- 3: C2-C3-O4-C5 180°; C3-O4-C5-N6 0°; N6-C7-C8-C9 180°; C8-C9-C10-N11 -180°; C10-N11-O12-H21 180° | 0.056
- 4: C2-C3-O4-C5 78°; C3-O4-C5-N6 6°; N6-C7-C8-C9 179°; C8-C9-C10-N11 180°; C10-N11-O12-H21 180° | 0.059
- 5: C2-C3-O4-C5 -180°; C3-O4-C5-N6 0°; N6-C7-C8-C9 0°; C8-C9-C10-N11 0°; C10-N11-O12-H21 -180° | 0.136

**C#CCOc1nc(/C=C\C=N/O)ns1**

- 1: C2-C3-O4-C5 -73°; C3-O4-C5-N6 -3°; N6-C7-C8-C9 6°; C8-C9-C10-N11 -176°; C10-N11-O12-H21 -180° | 0.000
- 2: C2-C3-O4-C5 -178°; C3-O4-C5-N6 0°; N6-C7-C8-C9 -1°; C8-C9-C10-N11 -180°; C10-N11-O12-H21 179° | 0.015
- 3: C2-C3-O4-C5 180°; C3-O4-C5-N6 0°; N6-C7-C8-C9 180°; C8-C9-C10-N11 180°; C10-N11-O12-H21 180° | 0.044
- 4: C2-C3-O4-C5 -77°; C3-O4-C5-N6 -6°; N6-C7-C8-C9 178°; C8-C9-C10-N11 -180°; C10-N11-O12-H21 179° | 0.046

**C#CCOc1nc(/C=C\C=N\O)ns1**

- 1: C2-C3-O4-C5 72°; C3-O4-C5-N6 0°; N6-C7-C8-C9 -11°; C8-C9-C10-N11 -179°; C10-N11-O12-H21 -180° | 0.000
- 2: C2-C3-O4-C5 179°; C3-O4-C5-N6 0°; N6-C7-C8-C9 0°; C8-C9-C10-N11 180°; C10-N11-O12-H21 180° | 0.012
- 3: C2-C3-O4-C5 180°; C3-O4-C5-N6 0°; N6-C7-C8-C9 180°; C8-C9-C10-N11 180°; C10-N11-O12-H21 180° | 0.044
- 4: C2-C3-O4-C5 77°; C3-O4-C5-N6 7°; N6-C7-C8-C9 178°; C8-C9-C10-N11 -179°; C10-N11-O12-H21 -180° | 0.046

**C#CCOc1nc(C[C@H](C(N)=O)[C@]2(CN)CSCN2)c(CN)[nH]1**

- 1: C2-C3-O4-C5 -76°; C3-O4-C5-N6 -12°; N6-C7-C8-C9 -59°; C7-C8-C9-C10 -61°; C8-C9-C10-N11 107°; hydrogen bond N19-H···O12 2.06 Å | 0.000
- 2: C2-C3-O4-C5 178°; C3-O4-C5-N6 2°; N6-C7-C8-C9 86°; C7-C8-C9-C10 63°; C8-C9-C10-N11 -109°; hydrogen bond N11-H···N19 1.95 Å; hydrogen bond N19-H···N6 2.09 Å | 0.010
- 3: C2-C3-O4-C5 -75°; C3-O4-C5-N6 -15°; N6-C7-C8-C9 -63°; C7-C8-C9-C10 -50°; C8-C9-C10-N11 107°; hydrogen bond N19-H···O12 2.03 Å; hydrogen bond N22-H···O12 2.22 Å | 0.078
- 4: C2-C3-O4-C5 180°; C3-O4-C5-N6 0°; N6-C7-C8-C9 118°; C7-C8-C9-C10 -43°; C8-C9-C10-N11 -62°; hydrogen bond N22-H···O12 2.15 Å | 0.106
- 5: C2-C3-O4-C5 -78°; C3-O4-C5-N6 -9°; N6-C7-C8-C9 -123°; C7-C8-C9-C10 -156°; C8-C9-C10-N11 96°; hydrogen bond N19-H···N15 2.21 Å | 0.151

**C#CCOc1nc(C[C@H](C(N)=O)[C@@]2(CN)CSCN2)c(CN)[nH]1**

- 1: C2-C3-O4-C5 180°; C3-O4-C5-N6 0°; N6-C7-C8-C9 -68°; C7-C8-C9-C10 -59°; C8-C9-C10-N11 130° | 0.000
- 2: C2-C3-O4-C5 178°; C3-O4-C5-N6 2°; N6-C7-C8-C9 73°; C7-C8-C9-C10 -81°; C8-C9-C10-N11 132° | 0.060
- 3: C2-C3-O4-C5 180°; C3-O4-C5-N6 1°; N6-C7-C8-C9 -64°; C7-C8-C9-C10 87°; C8-C9-C10-N11 -37°; hydrogen bond N11-H···N6 1.94 Å; hydrogen bond N15-H···O12 2.25 Å | 0.065
- 4: C2-C3-O4-C5 179°; C3-O4-C5-N6 -1°; N6-C7-C8-C9 101°; C7-C8-C9-C10 -60°; C8-C9-C10-N11 -14°; hydrogen bond N11-H···N6 2.02 Å; hydrogen bond N19-H···O12 1.95 Å | 0.123
- 5: C2-C3-O4-C5 76°; C3-O4-C5-N6 11°; N6-C7-C8-C9 -80°; C7-C8-C9-C10 -74°; C8-C9-C10-N11 -64°; hydrogen bond N11-H···N19 2.28 Å; hydrogen bond N22-H···O12 2.18 Å | 0.125

**C#CCOc1ncc2cccc(C(C)=O)c2c1OC**

- 1: C2-C3-O4-C5 -74°; C3-O4-C5-N6 -12°; C11-C12-C13-C14 -96°; C16-C17-O18-C19 107° | 0.000
- 2: C2-C3-O4-C5 -179°; C3-O4-C5-N6 0°; C11-C12-C13-C14 -96°; C16-C17-O18-C19 109° | 0.009
- 3: C2-C3-O4-C5 73°; C3-O4-C5-N6 11°; C11-C12-C13-C14 -94°; C16-C17-O18-C19 108° | 0.013